Bonds broken and formed, computed (isolated molecules, 298.15 K, bond dissociation enthalpies in kJ/mol, from a machine-learned potential, ±3 kJ/mol)

FC(F)(F)c1ccc(CC#C[SiH3])cc1 + ClCl -> Cl + FC(F)(F)c1ccc(C(Cl)C#C[SiH3])cc1: ΔH -106.5 kJ/mol
  broken: H-C in FC(F)(F)c1ccc(CC#C[SiH3])cc1 328.4, Cl-Cl in ClCl 242.0
  formed: H-Cl in Cl 431.1, C-Cl in FC(F)(F)c1ccc(C(Cl)C#C[SiH3])cc1 245.8